# Geometry and vibrations, calculated (isolated molecules, Å, at the energy minimum)

## CO[C@@](O)(CN(C)C)C(F)(F)F, C6H12F3NO2

24
CO[C@@](O)(CN(C)C)C(F)(F)F C6H12F3NO2
C 0.7918 0.0041 2.0882
H 1.0248 0.7544 2.8413
H -0.2776 -0.1808 2.0860
H 2.9358 1.1732 -0.1898
H -3.3792 -0.8451 -0.7974
N 1.2100 0.4932 0.7781
O -0.7560 1.3423 -0.7604
C -0.8058 -0.4891 -2.2239
H 1.3080 -0.9288 2.3512
C 0.8107 -0.4074 -0.2957
F -0.6902 -1.8173 -2.3137
F 0.1066 0.0480 -3.0368
H 2.8969 1.4386 1.5563
H -3.3077 -0.5982 0.9585
H 0.8216 -1.4592 0.0040
H 3.2234 -0.1832 0.9217
C -0.6025 -0.0309 -0.7697
C 2.6452 0.7369 0.7635
C -2.8693 -0.3166 0.0056
F -2.0065 -0.1529 -2.6945
H 1.4971 -0.2726 -1.1291
H -0.1158 1.6344 -0.0830
O -1.4963 -0.6996 0.0792
H -2.9650 0.7565 -0.1397

Vibrational wavenumbers, cm⁻¹: 46, 54, 88, 105, 141, 202, 229, 240, 244, 263, 266, 305, 360, 377, 398, 423, 445, 460, 554, 591, 637, 715, 732, 795, 856, 927, 1019, 1062, 1070, 1078, 1126, 1130, 1185, 1192, 1208, 1215, 1217, 1234, 1263, 1314, 1328, 1342, 1402, 1446, 1470, 1476, 1482, 1496, 1499, 1509, 1512, 1515, 1523, 1524, 2973, 2976, 3032, 3053, 3088, 3096, 3121, 3134, 3134, 3152, 3160, 3534
Zero-point energy: 121.1 kcal/mol
Entropy at 298.15 K (vibrations below 60 cm^-1 counted as 60): 469.9 J/(mol K)
Rotational constants (GHz): 1.406, 0.688, 0.568

## COC[C@@H]1CC[C@@H]1CF, C7H13FO

22
COC[C@@H]1CC[C@@H]1CF C7H13FO
C -1.9772 2.1568 1.2736
H -1.5115 3.1466 1.3109
C 1.6684 -1.6494 -0.6802
H -2.5955 2.0967 0.3724
H 1.5144 -2.2673 -1.5619
F -0.8792 -1.1069 -1.7996
H 0.3788 -1.8885 1.1495
C 0.8748 0.1163 0.2849
H 0.3463 2.1887 0.1363
H -2.6067 2.0246 2.1489
H -1.0809 -2.6880 -0.5838
C -0.8913 -1.6178 -0.4985
O -1.0055 1.1383 1.2944
H 2.8249 0.2884 -0.8396
H -1.7148 -1.1382 0.0297
C 1.8229 -0.1283 -0.9104
C 0.4208 -1.3653 0.1935
H -0.7335 1.1008 -0.7525
C -0.1509 1.2101 0.1692
H 1.3666 0.1800 -1.8492
H 2.4862 -2.0597 -0.0916
H 1.4430 0.2620 1.2042

Vibrational wavenumbers, cm⁻¹: 63, 94, 109, 145, 187, 203, 242, 278, 364, 393, 443, 607, 701, 780, 794, 895, 923, 963, 976, 993, 1008, 1047, 1079, 1132, 1144, 1155, 1185, 1196, 1215, 1236, 1240, 1255, 1268, 1276, 1302, 1311, 1363, 1381, 1419, 1434, 1481, 1482, 1500, 1504, 1514, 1515, 1533, 2976, 2993, 3024, 3048, 3053, 3066, 3070, 3073, 3080, 3114, 3123, 3136, 3138
Zero-point energy: 121.8 kcal/mol
Entropy at 298.15 K (vibrations below 60 cm^-1 counted as 60): 405.9 J/(mol K)
Rotational constants (GHz): 2.511, 1.099, 0.923

## CP(C)C1=CCC[C@@H]1[SiH3], C7H15PSi

24
CP(C)C1=CCC[C@@H]1[SiH3] C7H15PSi
H -1.3431 2.0321 -2.2394
H 0.1717 2.7762 -2.7414
C -1.1345 -0.6393 -0.7309
C -1.4268 -1.9166 0.0107
C 2.1612 1.3592 -0.9804
H 0.0941 -0.5992 3.8525
C -0.1629 0.0762 -0.1420
H -1.5698 -2.7719 -0.6492
H 2.2435 0.5443 -1.7003
H 0.0579 1.5664 2.8094
H -2.3423 -1.8105 0.6007
C 0.3325 -0.6271 1.1094
H 0.5660 -2.6519 0.3844
H -0.4123 -2.5866 1.8465
C -0.2640 1.8917 -2.2780
H -1.6902 -0.3260 -1.6036
H -0.0349 1.0168 -2.8876
P 0.4053 1.7385 -0.5786
H 2.6996 1.0913 -0.0724
H 1.4233 -0.6074 1.1828
H 2.6289 2.2529 -1.3923
H -1.8439 0.1009 2.6175
C -0.1917 -2.0706 0.9116
Si -0.3677 0.1609 2.6704

Vibrational wavenumbers, cm⁻¹: 39, 80, 124, 137, 141, 187, 205, 226, 248, 255, 286, 325, 416, 528, 548, 628, 665, 687, 731, 771, 813, 826, 858, 880, 883, 922, 930, 939, 959, 963, 966, 978, 1030, 1043, 1081, 1137, 1212, 1233, 1253, 1286, 1313, 1326, 1330, 1346, 1467, 1469, 1476, 1483, 1490, 1507, 1626, 2235, 2242, 2261, 3020, 3028, 3030, 3033, 3047, 3081, 3094, 3118, 3119, 3126, 3129, 3197
Zero-point energy: 124.4 kcal/mol
Entropy at 298.15 K (vibrations below 60 cm^-1 counted as 60): 446.4 J/(mol K)
Rotational constants (GHz): 1.639, 0.840, 0.686

## O=P(O)(O)O[P@@](=O)(O)OCBr, CH5BrO7P2

16
O=P(O)(O)O[P@@](=O)(O)OCBr CH5BrO7P2
C 0.8918 -0.9054 2.5919
Br 1.7778 0.8067 2.7645
H -1.7003 1.4715 -0.1632
O 0.8788 -1.3542 1.2552
P -0.2087 -0.8121 0.2659
H -0.6855 -1.6933 -1.5735
H 0.9026 1.7640 -3.2478
O -0.3563 -2.0126 -0.7109
O 0.5452 0.3163 -0.5889
O -1.4106 -0.2521 0.8803
O -0.9302 0.0131 -2.5909
H -0.1154 -0.7765 2.9700
O 0.6056 2.0629 -2.3836
H 1.4712 -1.6201 3.1584
O -1.3116 1.9592 -0.9127
P -0.3545 1.0326 -1.7147

Vibrational wavenumbers, cm⁻¹: 34, 36, 78, 115, 138, 212, 232, 256, 274, 304, 337, 392, 412, 435, 466, 496, 523, 557, 589, 607, 652, 779, 846, 930, 947, 955, 988, 1006, 1078, 1104, 1160, 1167, 1286, 1304, 1316, 1348, 1497, 3128, 3220, 3584, 3617, 3851
Zero-point energy: 60.4 kcal/mol
Entropy at 298.15 K (vibrations below 60 cm^-1 counted as 60): 465.9 J/(mol K)
Rotational constants (GHz): 1.093, 0.382, 0.321